# Conformers (calculated, isolated molecules, atoms numbered as in the SMILES, hydrogens last, machine-learned potential, ±0.1 kcal/mol)

## COC(CCl)(OC)SC

conformer	shape	relative energy (kcal/mol)
1	C1-O2-C3-C4 -51°; O2-C3-C4-Cl5 -53°; O2-C3-O6-C7 54°; O2-C3-S8-C9 -175°	0.00
2	C1-O2-C3-C4 -174°; O2-C3-C4-Cl5 176°; O2-C3-O6-C7 -64°; O2-C3-S8-C9 -150°	0.58
3	C1-O2-C3-C4 -61°; O2-C3-C4-Cl5 81°; O2-C3-O6-C7 51°; O2-C3-S8-C9 -167°	1.14
4	C1-O2-C3-C4 50°; O2-C3-C4-Cl5 58°; O2-C3-O6-C7 -173°; O2-C3-S8-C9 -57°	1.65
5	C1-O2-C3-C4 -169°; O2-C3-C4-Cl5 -164°; O2-C3-O6-C7 -171°; O2-C3-S8-C9 64°	2.01

## CC(=O)NCO[SiH2]C(N)=O

conformer	shape	relative energy (kcal/mol)
1	C1-C2-N4-C5 -173°; C2-N4-C5-O6 79°; N4-C5-O6-Si7 -151°; C5-O6-Si7-C8 67°; O6-Si7-C8-N9 0°; hydrogen bond N9-H···O3 1.92 Å	0.00
2	C1-C2-N4-C5 175°; C2-N4-C5-O6 -90°; N4-C5-O6-Si7 71°; C5-O6-Si7-C8 60°; O6-Si7-C8-N9 -64°; hydrogen bond N9-H···O3 1.95 Å	0.93
3	C1-C2-N4-C5 -170°; C2-N4-C5-O6 93°; N4-C5-O6-Si7 86°; C5-O6-Si7-C8 -67°; O6-Si7-C8-N9 -138°; hydrogen bond N4-H···O10 2.04 Å	2.14
4	C1-C2-N4-C5 170°; C2-N4-C5-O6 -92°; N4-C5-O6-Si7 -85°; C5-O6-Si7-C8 68°; O6-Si7-C8-N9 138°; hydrogen bond N4-H···O10 2.03 Å	2.17
5	C1-C2-N4-C5 17°; C2-N4-C5-O6 72°; N4-C5-O6-Si7 92°; C5-O6-Si7-C8 -53°; O6-Si7-C8-N9 -133°; hydrogen bond N4-H···O10 2.20 Å	4.23

## CS(=O)(=O)c1ccc(OC(F)(F)F)s1

conformer	shape	relative energy (kcal/mol)
1	C1-S2-C5-C6 -96°; C7-C8-O9-C10 87°; C8-O9-C10-F11 59°	0.00
2	C1-S2-C5-C6 -94°; C7-C8-O9-C10 -10°; C8-O9-C10-F11 -177°	0.63
3	C1-S2-C5-C6 1°; C7-C8-O9-C10 -1°; C8-O9-C10-F11 -61°	4.96
4	C1-S2-C5-C6 1°; C7-C8-O9-C10 179°; C8-O9-C10-F11 -180°	6.03

## CC(C)(C)c1cc(C2CC2)cc([N+](=O)[O-])n1

conformer	shape	relative energy (kcal/mol)
1	C1-C2-C5-C6 0°; C6-C7-C8-C9 -145°; C11-C12-N13-O14 -180°	0.00
2	C1-C2-C5-C6 -180°; C6-C7-C8-C9 145°; C11-C12-N13-O14 -179°	0.89
3	C1-C2-C5-C6 0°; C6-C7-C8-C9 -126°; C11-C12-N13-O14 -180°	1.86
4	C1-C2-C5-C6 179°; C6-C7-C8-C9 -56°; C11-C12-N13-O14 178°	2.73